**Bonds broken and formed (computed, gas phase, 298.15 K, bond dissociation enthalpies in kcal/mol, from a machine-learned potential, ±0.6 kcal/mol)**

CC(=O)Oc1ccc2c([N+](=O)[O-])c[nH]c2c1 + O → CC(=O)Oc1ccc2c(O)c[nH]c2c1 + O=[NH+][O-]; broken C-N in CC(=O)Oc1ccc2c([N+](=O)[O-])c[nH]c2c1 81.2, O-H in O 118.6; formed C-O in CC(=O)Oc1ccc2c(O)c[nH]c2c1 112.7, N-H in O=[NH+][O-] 70.4; ΔH 199.8 - 183.1 = 16.7 kcal/mol